## Vibrations (computed, gas phase, harmonic)

### CN(C)[C@H]1N[C@H]1P(C)C, C6H15N2P

Frequencies (harmonic, cm-1): 33, 76, 100, 162, 178, 210, 222, 249, 252, 257, 272, 328, 372, 409, 525, 572, 654, 698, 730, 801, 837, 886, 889, 923, 955, 967, 975, 1034, 1069, 1104, 1126, 1161, 1178, 1228, 1257, 1267, 1309, 1323, 1338, 1363, 1434, 1440, 1453, 1470, 1477, 1481, 1485, 1494, 1502, 1509, 1521, 2941, 2945, 3016, 3025, 3038, 3079, 3082, 3111, 3114, 3124, 3126, 3128, 3134, 3155, 3511
Zero-point energy: 550.8 kJ/mol
Entropy at 298.15 K (vibrations below 60 cm^-1 counted as 60): 439.8 J/(mol K)
Rotational constants (GHz): 2.444, 0.868, 0.819

### COC[C@](O)(C#N)CS, C5H9NO2S

Frequencies (harmonic, cm-1): 62, 96, 98, 117, 174, 203, 241, 245, 293, 314, 384, 425, 448, 497, 594, 657, 692, 779, 815, 932, 1006, 1013, 1100, 1128, 1166, 1182, 1201, 1237, 1253, 1282, 1309, 1396, 1424, 1464, 1484, 1502, 1512, 1528, 2284, 2692, 3001, 3008, 3051, 3068, 3080, 3154, 3156, 3722
Zero-point energy: 367.6 kJ/mol
Entropy at 298.15 K (vibrations below 60 cm^-1 counted as 60): 426.3 J/(mol K)
Rotational constants (GHz): 2.061, 0.840, 0.767

### Brc1cccnn1, C4H3BrN2

Frequencies (harmonic, cm-1): 161, 258, 329, 373, 470, 625, 730, 751, 808, 957, 1005, 1010, 1052, 1090, 1145, 1167, 1212, 1402, 1443, 1589, 1605, 3199, 3213, 3229
Zero-point energy: 172.4 kJ/mol
Entropy at 298.15 K (vibrations below 60 cm^-1 counted as 60): 328.8 J/(mol K)
Rotational constants (GHz): 5.999, 1.045, 0.890

### CS[C@H]1CC[C@H]2SCOC[C@]2(C)[C@H]1Cl, C10H17ClOS2

Frequencies (harmonic, cm-1): 56, 81, 96, 145, 164, 172, 187, 207, 218, 234, 268, 291, 295, 325, 333, 367, 394, 423, 448, 502, 538, 592, 617, 722, 734, 745, 748, 786, 818, 894, 907, 937, 959, 968, 976, 988, 991, 998, 1014, 1035, 1098, 1119, 1140, 1161, 1173, 1211, 1215, 1228, 1260, 1273, 1290, 1305, 1325, 1337, 1345, 1352, 1359, 1369, 1378, 1392, 1399, 1428, 1476, 1477, 1487, 1490, 1493, 1498, 1510, 1514, 2969, 2983, 2998, 3016, 3039, 3041, 3054, 3054, 3061, 3087, 3103, 3125, 3131, 3138, 3138, 3145, 3151
Zero-point energy: 684.9 kJ/mol
Entropy at 298.15 K (vibrations below 60 cm^-1 counted as 60): 498.3 J/(mol K)
Rotational constants (GHz): 0.828, 0.371, 0.296

### CS[C@H]1CC[C@H]2SCOC[C@@]2(C)[C@H]1Cl, C10H17ClOS2

Frequencies (harmonic, cm-1): 39, 65, 95, 145, 149, 176, 191, 201, 217, 226, 242, 263, 299, 313, 314, 379, 401, 424, 478, 483, 523, 560, 623, 720, 734, 740, 766, 798, 821, 896, 922, 930, 946, 969, 976, 984, 992, 1006, 1013, 1028, 1099, 1130, 1134, 1143, 1178, 1186, 1229, 1248, 1268, 1270, 1286, 1308, 1316, 1327, 1345, 1348, 1355, 1361, 1378, 1381, 1401, 1420, 1476, 1482, 1489, 1491, 1493, 1502, 1508, 1511, 3014, 3022, 3029, 3034, 3038, 3041, 3055, 3061, 3099, 3099, 3100, 3110, 3116, 3123, 3131, 3138, 3144
Zero-point energy: 684.7 kJ/mol
Entropy at 298.15 K (vibrations below 60 cm^-1 counted as 60): 502.8 J/(mol K)
Rotational constants (GHz): 0.917, 0.324, 0.307